Isomers, calculated (isolated molecules, 298.15 K)

C16H27N2OP (±1.3 kJ/mol):

isomer: relative enthalpy (kJ/mol)
CP(C)c1nc[nH]c1CO[C@@]1(C)CCC[C@H]2CCC[C@@H]21: 0.0
CP(C)c1nc[nH]c1CO[C@@]1(C)CCC[C@@H]2CCC[C@@H]21: 3.2
CP(C)c1nc[nH]c1CO[C@@]1(C)CCC[C@H]2CCC[C@H]21: 3.5
CP(C)c1nc[nH]c1CO[C@@]1(C)CCC[C@@H]2CCC[C@H]21: 26.6

C5H8N2O3 (±0.8 kJ/mol):

NC(=O)C/C=N/CC(=O)O: 0.0
NC(=O)C/C=N\CC(=O)O: 12.0

C17H17FN4OS (±1.4 kJ/mol):

CC(C)(C)c1nccc2cccc(OC/C(F)=N\c3csnn3)c12: 0.0
CC(C)(C)c1nccc2cccc(OC/C(F)=N/c3csnn3)c12: 13.3

C8H13NO2 (±2 kJ/mol):

CC(C)(C)[C@@H]1CC(=O)NC1=O: 0.0
CC(C)(C)COC(=O)CC#N: 107.9
CC(=O)N[C@@H](O)/C=C/C1CC1: 207.4
C=C(/C=C\COC)NC(C)=O: 234.8
CC(=O)C[C@@H]1C[N@@]1CC(C)=O: 250.0
C=C/C=C(/OC)C(=O)N(C)C: 267.0